Calculated bond lengths and angles of N#CC/C=C\[C@@H]1C[C@H]1c1cccs1 (gas phase, atoms numbered as in the SMILES, hydrogens last):

bond	length (Å)
N1#C2	1.156
C2-C3	1.466
C3-C4	1.504
C4=C5	1.335
C5-C6	1.470
C6-C7	1.509
C7-C8	1.496
C8-C9	1.477
C9:C10	1.368
C10:C11	1.423
C11:C12	1.364
C12:S13	1.713
C8-C6	1.521
S13:C9	1.724
C3-H14	1.091
C3-H15	1.087
C4-H16	1.082
C5-H17	1.085
C6-H18	1.080
C7-H19	1.080
C7-H20	1.079
C8-H21	1.083
C10-H22	1.080
C11-H23	1.079
C12-H24	1.076

angle	value (degrees)
N1-C2-C3	179.2
C2-C3-C4	111.5
C3-C4-C5	125.5
C4-C5-C6	127.5
C5-C6-C7	118.9
C5-C6-C8	118.5
C7-C6-C8	59.2
C6-C7-C8	60.8
C7-C8-C9	119.9
C7-C8-C6	60.0
C9-C8-C6	119.1
C8-C9-C10	128.9
C8-C9-S13	120.4
C10-C9-S13	110.6